A relaxed molecule: calculated positions (pm); atoms in the order of the SMILES, hydrogens last

atom  x (pm)  y (pm)  z (pm)
O1    241.5   169.3   14.2
C2    172.7   75.5    -18.3
C3    170.7   16.5    -156.7
C4    51.7    64.4    -241.1
C5    -84.6   22.3    -189.9
O6    -84.0   -118.8  -172.9
N7    87.3    7.6     73.6
C8    21.8    81.5    154.1
C9    -73.4   23.1    253.0
C10   -86.7   -127.9  241.5
O11   -135.1  -167.2  114.5
H12   263.1   46.2    -205.9
H13   167.0   -92.0   -148.7
H14   53.7    173.3   -249.3
H15   64.6    24.2    -341.6
H16   -107.8  71.8    -95.2
H17   -160.5  51.9    -262.7
H18   -169.7  -145.8  -139.0
H19   31.9    190.4   150.3
H20   -170.9  70.3    237.8
H21   -41.0   51.6    353.5
H22   9.8     -174.9  262.1
H23   -158.3  -163.9  315.0
H24   -63.8   -149.5  51.8

Bonds of each atom but hydrogen, with their lengths:
O1: C2 120.8
C2: O1 120.8, C3 150.5, N7 142.7
C3: C2 150.5, C4 153.6, H12 108.8, H13 108.9
C4: C3 153.6, C5 151.6, H14 109.2, H15 109.0
C5: C4 151.6, O6 142.1, H16 109.3, H17 109.3
O6: C5 142.1, H18 96.0
N7: C2 142.7, C8 127.4
C8: N7 127.4, C9 149.2, H19 109.4
C9: C8 149.2, C10 152.0, H20 109.4, H21 109.4
C10: C9 152.0, O11 141.5, H22 109.3, H23 108.7
O11: C10 141.5, H24 96.6

Double bonds: O1=C2, N7=C8

SMILES: O=C(CCCO)/N=C/CCO